Calculated bonds broken and formed (gas phase, 298.15 K, bond dissociation enthalpies in kcal/mol, ±0.4 kcal/mol)

N#CNC(=O)NS + hydrogen, [H][H] → NC(=O)NS + hydrogen cyanide, C#N
Broken: N-C in N#CNC(=O)NS 116.7, H-H in hydrogen, [H][H] 104.1
Formed: N-H in NC(=O)NS 111.8, C-H in hydrogen cyanide, C#N 126.3
ΔH = 220.8 - 238.1 = -17.3 kcal/mol

NC(=O)NC(F)F + hydrogen chloride, Cl → NC(=O)NC(F)(F)Cl + hydrogen, [H][H]
Broken: C-H in NC(=O)NC(F)F 102.1, Cl-H in hydrogen chloride, Cl 103.0
Formed: C-Cl in NC(=O)NC(F)(F)Cl 82.4, H-H in hydrogen, [H][H] 104.1
ΔH = 205.1 - 186.5 = 18.6 kcal/mol